## Enthalpies of isomers of C9H6F3N7O2 (computed, gas phase, 298.15 K, ±1.3 kJ/mol)

| isomer | relative enthalpy (kJ/mol) |
| --- | --- |
| C#Cn1cc2c(OC(F)(F)F)nnc(/C(=N\O)NN)c2n1 | 5 |
| C#Cn1cc2c(OC(F)(F)F)nnc(/C(=N/O)NN)c2n1 | 0 |